Computed vibrations (isolated molecules, harmonic)

CC(=O)NCC(=O)S, C4H7NO2S

Frequencies (harmonic, cm-1): 25, 39, 47, 114, 165, 263, 276, 337, 445, 448, 475, 509, 627, 636, 781, 856, 984, 998, 1012, 1062, 1069, 1185, 1244, 1265, 1377, 1410, 1481, 1488, 1499, 1548, 1742, 1760, 2713, 3041, 3060, 3072, 3148, 3148, 3636
Zero-point energy: 293.0 kJ/mol
Entropy at 298.15 K (vibrations below 60 cm^-1 counted as 60): 411.0 J/(mol K)
Rotational constants (GHz): 4.699, 0.735, 0.640

O=C(O)C(=S)Cc1ccco1, C7H6O3S

Frequencies (harmonic, cm-1): 34, 50, 58, 91, 221, 261, 298, 378, 415, 478, 563, 609, 655, 672, 704, 750, 752, 809, 839, 884, 887, 902, 952, 1026, 1057, 1109, 1169, 1187, 1239, 1248, 1276, 1306, 1334, 1401, 1427, 1460, 1541, 1635, 1810, 3086, 3152, 3262, 3272, 3293, 3596
Zero-point energy: 317.9 kJ/mol
Entropy at 298.15 K (vibrations below 60 cm^-1 counted as 60): 420.8 J/(mol K)
Rotational constants (GHz): 1.595, 0.699, 0.562

C=Cn1cccn1, C5H6N2

Frequencies (harmonic, cm-1): 97, 233, 244, 503, 610, 648, 686, 713, 757, 849, 901, 904, 930, 976, 981, 1036, 1066, 1118, 1228, 1313, 1332, 1368, 1423, 1440, 1477, 1566, 1707, 3183, 3214, 3254, 3264, 3286, 3287
Zero-point energy: 272.7 kJ/mol
Entropy at 298.15 K (vibrations below 60 cm^-1 counted as 60): 321.8 J/(mol K)
Rotational constants (GHz): 8.102, 2.214, 1.739

NC(=O)c1ccc(Cl)o1, C5H4ClNO2

Frequencies (harmonic, cm-1): 72, 136, 142, 175, 259, 309, 385, 475, 545, 560, 614, 643, 671, 764, 814, 889, 955, 962, 1027, 1095, 1158, 1198, 1241, 1379, 1391, 1540, 1616, 1652, 1761, 3275, 3287, 3613, 3754
Zero-point energy: 229.4 kJ/mol
Entropy at 298.15 K (vibrations below 60 cm^-1 counted as 60): 379.2 J/(mol K)
Rotational constants (GHz): 3.639, 0.802, 0.657